Heats of reaction, calculated (gas phase, 298.15 K, from a machine-learned potential, ±3 kJ/mol):

reaction,type,ΔH (kJ/mol)
CC(O)c1ccco1 + ClCl -> CC(O)(Cl)c1ccco1 + Cl,chlorination of a saturated carbon,-139.0
CC(O)c1ccco1 + ClCl -> CC(O)c1ccc(Cl)o1 + Cl,chlorination of the aromatic ring,-109.0
CC(O)c1ccco1 + C -> CC + OCc1ccco1,exchange of groups with methane,28.7
CC(O)c1ccco1 + O[N+](=O)[O-] -> CC(O)c1ccc([N+](=O)[O-])o1 + O,nitration of the aromatic ring with nitric acid,-107.5
C#CC1CCCC1C=C + Br -> C#CC1CCCC1C(C)Br,addition of hydrogen bromide to the C=C bond,-85.8
C#CC1CCCC1C=C + Cl -> C#CC1CCCC1CCCl,addition of hydrogen chloride to the C=C bond,-63.6
C#CC1CCCC1C=C + C -> C#C + C=CC1CCCC1C,exchange of groups with methane,27.3
C#CC1CCCC1C=C + [H][H] -> C#CC1CCCC1CC,hydrogenation of the C=C bond,-127.1
CC#CC(O)CB(O)O + C -> CB(O)O + CC#CC(C)O,exchange of groups with methane,17.6
CC#CC(O)CB(O)O -> CC#CC=CB(O)O + O,loss of water,23.2
CC#CC(O)CB(O)O + ClCl -> CC#CC(O)C(Cl)B(O)O + Cl,chlorination of a saturated carbon,-115.7
CC#CC(O)CB(O)O -> CC#CC(=O)CB(O)O + [H][H],loss of hydrogen from the alcohol,52.6
CC(CC(N)=O)N(C)C + ClCl -> CC(C(Cl)C(N)=O)N(C)C + Cl,chlorination of a saturated carbon,-109.3
CC(CC(N)=O)N(C)C + ClCl -> CC(CC(N)=O)N(C)CCl + Cl,chlorination of a saturated carbon,-138.0
CC(CC(N)=O)N(C)C + O -> CC(CC(=O)O)N(C)C + N,hydrolysis of the C(=O)-N bond,3.0
CC(CC(N)=O)N(C)C + C -> CC(C)N(C)C + CC(N)=O,exchange of groups with methane,22.9